**Reaction thermochemistry, calculated (isolated molecules, 298.15 K, machine-learned potential, ±4 kJ/mol)**

reaction                                                                                           ΔH (kJ/mol)  Gibbs energy of reaction (kJ/mol)
FC(F)(F)c1cc2cccc(Br)c2[nH]1 + C = Cc1cc2cccc(Br)c2[nH]1 + FC(F)F                                  5            -4
FC(F)(F)c1cc2cccc(Br)c2[nH]1 + Cl = FC(F)(F)c1cc2cccc(Cl)c2[nH]1 + Br                              6            6
FC(F)(F)c1cc2cccc(Br)c2[nH]1 + ClCl = FC(F)(F)c1cc2cc(Cl)cc(Br)c2[nH]1 + Cl                        -118         -116
FC(F)(F)c1cc2cccc(Br)c2[nH]1 + O[N+](=O)[O-] = O=[N+]([O-])c1ccc2cc(C(F)(F)F)[nH]c2c1Br + O        -100         -93
FC(F)(F)c1cc2cccc(C3CC3)c2[nH]1 + ClCl = FC(F)(F)c1cc2cc(Cl)cc(C3CC3)c2[nH]1 + Cl                  -125         -123
FC(F)(F)c1cc2cccc(C3CC3)c2[nH]1 + [H][H] = CC(C)c1cccc2cc(C(F)(F)F)[nH]c12                         -152         -119
FC(F)(F)c1cc2cccc(C3CC3)c2[nH]1 + O[N+](=O)[O-] = O=[N+]([O-])c1ccc2cc(C(F)(F)F)[nH]c2c1C1CC1 + O  -121         -114
FC(F)(F)c1cc2cccc(C3CC3)c2[nH]1 + ClCl = FC(F)(F)c1cc2c(Cl)ccc(C3CC3)c2[nH]1 + Cl                  -125         -123
FC(F)(F)c1cc2cccc(Cl)c2[nH]1 + ClCl = FC(F)(F)c1[nH]c2c(Cl)cccc2c1Cl + Cl                          -108         -106
FC(F)(F)c1cc2cccc(Cl)c2[nH]1 + O[N+](=O)[O-] = O=[N+]([O-])c1c(C(F)(F)F)[nH]c2c(Cl)cccc12 + O      -106         -98
FC(F)(F)c1cc2cccc(Cl)c2[nH]1 + O[N+](=O)[O-] = O=[N+]([O-])c1ccc2cc(C(F)(F)F)[nH]c2c1Cl + O        -99          -93
FC(F)(F)c1cc2cccc(Cl)c2[nH]1 + C = Cc1cc2cccc(Cl)c2[nH]1 + FC(F)F                                  5            -3
FC(F)(F)c1cc2cccc(S)c2[nH]1 + O[N+](=O)[O-] = O=[N+]([O-])c1c(C(F)(F)F)[nH]c2c(S)cccc12 + O        -105         -97
FC(F)(F)c1cc2cccc(S)c2[nH]1 + ClCl = FC(F)(F)c1cc2c(Cl)ccc(S)c2[nH]1 + Cl                          -123         -121
FC(F)(F)c1cc2cccc(S)c2[nH]1 + ClCl = FC(F)(F)c1cc2ccc(Cl)c(S)c2[nH]1 + Cl                          -118         -118
FC(F)(F)c1cc2cccc(S)c2[nH]1 + C = Cc1cc2cccc(S)c2[nH]1 + FC(F)F                                    9            1